**Geometry, calculated (isolated molecules, Å, at the energy minimum)**

34
C14H15N3OS
H 0.2704 -1.4383 2.9111
S -1.8330 2.3708 -2.3324
H -0.9881 4.0846 -3.6788
H 0.9499 -3.3443 -0.4824
C 0.2996 -1.2490 -0.7626
H 2.9935 -0.9303 2.2692
C 2.4227 -0.7534 1.3560
C -0.9863 0.9395 -1.7650
C 1.1241 -2.3222 -0.1647
H 0.3123 3.4012 -2.6707
H 1.7211 1.8495 0.5797
H -0.2306 2.5321 -4.1173
C 0.1862 -0.4460 2.4850
C 1.0012 1.3540 1.2169
C 0.9005 -0.3150 -1.5949
C -1.8055 -2.0481 0.4255
C -0.2093 1.9725 1.5310
N 0.2895 0.7663 -2.0951
H -2.2015 -2.8526 -0.1970
H -1.1019 -2.5046 1.1272
C 1.2136 0.0784 1.6919
H -0.4422 2.9635 1.1662
N -1.1710 1.3992 2.2449
H 2.6638 -2.9412 1.0901
H 1.9450 -0.4326 -1.8608
C -1.0628 -1.0715 -0.4576
H -2.5652 -0.9155 1.7978
C 2.0832 -2.0959 0.7415
N -0.9621 0.1718 2.7314
C -0.5440 3.1688 -3.2959
O -2.9066 -1.4811 1.0921
H 3.0767 -0.1829 0.6930
C -1.7041 0.0423 -0.9629
H -2.7391 0.2300 -0.7123

Structure: CSc1cc(CO)c(/C=C\Cc2ccnnc2)cn1

34
C14H14N2O2S2
H 2.2883 0.0342 4.3683
C -2.1993 1.4975 -0.1827
S 1.3376 0.6267 3.6402
C 1.9760 0.1546 2.0687
H -6.1684 0.0192 0.5156
H -2.7540 -2.1921 -0.8510
C -1.2191 0.8137 -0.8762
H -6.5595 0.8939 2.0185
N 4.3433 -1.6566 -1.9946
N -3.5377 -0.4905 -0.0081
C 3.3165 -0.9120 -1.8345
O 4.5762 -1.8706 -3.3585
O 1.1444 0.6920 -1.4769
C -5.7699 0.4160 1.4437
H 5.3557 -2.4300 -3.3510
C -1.4104 -0.5454 -1.1315
H 2.7674 -0.5433 -2.6938
H 4.3977 -1.6334 0.5281
C 3.0984 -0.6583 1.9236
H -0.6637 -1.1216 -1.6577
H -2.0902 2.5487 0.0544
S -4.5645 1.7057 1.1135
C 2.8703 -0.5518 -0.4901
C 1.2976 0.6206 0.9429
C 1.7448 0.2708 -0.3268
H 0.4191 1.2341 1.0741
C 3.5305 -1.0013 0.6535
H 0.2309 2.3943 -0.7303
H -0.1571 1.8975 -2.3788
H 3.6261 -1.0235 2.7930
C -3.3450 0.8023 0.2288
H -5.3190 -0.3859 2.0193
C -2.5736 -1.1393 -0.6771
C 0.0106 1.5336 -1.3664

Structure: CSc1cc(COc2cc(S)ccc2/C=N/O)ccn1

34
C14H14N2O2S2
C -1.1631 -3.5075 0.0638
H 2.5324 4.1072 2.9409
C -0.5944 2.5927 1.1324
C -1.5277 -2.4393 -0.7614
O -0.9497 -0.4121 -1.8057
C 1.5186 3.0532 0.4191
H 1.4226 -0.7180 -0.5672
H 2.5267 -3.7602 1.7354
H -0.4749 1.2040 -2.8636
H -1.3565 2.7699 1.8799
C 0.6965 -1.5011 -0.4114
H 2.2016 2.0632 -1.3721
H -2.8731 -1.5473 -2.2131
S 3.0570 3.8789 0.6094
C 1.3769 2.1988 -0.6835
H 3.6962 5.3150 2.3369
O -3.9202 -3.8789 -0.2821
H -1.8773 -4.2900 0.2497
C -0.0276 0.6346 -2.0506
C 1.0284 -2.5838 0.4041
N 0.5586 3.2526 1.3154
H -4.8267 -4.1929 -0.2988
H 0.3454 -4.4289 1.2707
C 0.1795 1.5322 -0.8585
H 0.9263 0.2354 -2.4031
C -0.8374 1.7338 0.0766
N -3.9374 -2.9077 -1.2911
H 1.9551 5.4975 2.0017
C 0.0970 -3.5880 0.6391
C 2.7672 4.7892 2.1301
C -2.8170 -2.3000 -1.4402
H -1.7834 1.2210 -0.0139
S 2.6435 -2.5897 1.1013
C -0.5630 -1.4338 -0.9903

Structure: CSc1cc(COc2cc(S)ccc2/C=N\O)ccn1